Distorted molecules: calculated positions (Å) and forces (eV/Å, ±0.009); atoms in the order of the SMILES, hydrogens last

**COCCNC(=O)CC(C)(C)C**

Energy above the relaxed shape: 0.147 eV

atom x y z Fx Fy Fz
C1 -1.821 -0.297 3.147 0.026 0.005 -0.002
O2 -2.161 0.285 1.910 -0.009 -0.002 -0.007
C3 -2.536 -0.692 0.961 -0.010 -0.015 0.001
C4 -2.780 0.008 -0.356 -0.001 -0.024 -0.026
N5 -1.580 0.633 -0.869 0.019 -0.021 -0.022
C6 -0.654 -0.107 -1.542 -0.034 0.010 0.014
O7 -0.881 -1.251 -1.904 0.003 0.001 0.000
C8 0.663 0.583 -1.810 0.026 0.022 0.034
C9 1.772 0.218 -0.801 -0.086 0.002 -0.070
C10 2.046 -1.284 -0.811 -2.571 0.712 -2.185
C11 1.379 0.657 0.609 -0.001 -0.001 -0.019
C12 3.038 0.962 -1.222 -0.018 0.006 0.016
H13 -2.656 -0.874 3.554 -0.005 0.000 0.005
H14 -1.576 0.511 3.831 0.000 0.004 0.002
H15 -0.955 -0.958 3.046 -0.010 -0.006 -0.004
H16 -1.739 -1.435 0.842 0.004 -0.002 0.005
H17 -3.444 -1.212 1.288 0.002 0.007 0.004
H18 -3.545 0.771 -0.229 -0.010 0.014 0.002
H19 -3.118 -0.717 -1.094 0.006 0.017 0.014
H20 -1.269 1.475 -0.420 0.003 0.009 0.007
H21 0.980 0.282 -2.809 0.002 -0.001 -0.004
H22 0.529 1.667 -1.808 -0.004 0.001 -0.011
H23 2.793 -1.496 -0.174 2.735 -0.764 2.332
H24 1.166 -1.853 -0.519 -0.034 0.023 -0.059
H25 2.340 -1.619 -1.806 -0.064 0.015 -0.041
H26 1.184 1.732 0.645 0.005 -0.010 0.009
H27 0.485 0.141 0.961 0.005 0.003 0.004
H28 2.190 0.443 1.307 -0.003 0.002 0.008
H29 3.342 0.671 -2.228 0.010 -0.003 -0.018
H30 3.858 0.735 -0.541 0.016 -0.002 0.009
H31 2.881 2.042 -1.213 -0.001 -0.004 0.000

**BrCOCOCC1CCC1**

Energy above the relaxed shape: 4.684 eV

atom x y z Fx Fy Fz
Br1 0.363 4.206 2.204 0.366 -0.034 0.183
C2 -0.546 2.897 1.164 -3.138 -1.462 2.517
O3 -1.165 1.714 2.075 2.630 4.129 -3.465
C4 -0.040 0.961 2.380 -1.093 0.208 5.820
O5 0.592 0.256 1.480 -1.711 -2.936 -2.772
C6 -0.396 -0.748 0.997 5.964 14.332 -16.643
C7 0.493 -1.234 -0.386 -2.966 -0.171 0.420
C8 0.752 -0.252 -1.624 -3.074 -3.644 0.252
C9 0.493 -1.578 -2.577 -0.917 1.805 2.763
C10 -0.301 -2.196 -1.331 1.000 0.320 -1.754
H11 -1.464 3.385 0.881 0.147 -0.036 -0.763
H12 0.083 2.450 0.437 0.390 -0.180 -0.611
H13 0.803 1.489 2.918 -1.336 0.158 -0.205
H14 -0.652 0.310 3.043 1.323 -0.381 0.687
H15 -1.301 -0.291 0.288 1.930 -0.702 2.856
H16 -0.595 -1.433 1.461 -3.650 -12.743 9.973
H17 1.377 -1.766 -0.126 0.930 -0.029 0.521
H18 1.655 0.218 -1.682 2.253 1.277 -0.133
H19 -0.100 0.403 -1.784 0.067 0.272 0.187
H20 1.416 -2.032 -2.815 0.900 -0.775 -0.059
H21 -0.091 -1.434 -3.454 -0.356 0.275 -0.720
H22 -1.367 -1.979 -1.467 0.238 0.262 0.313
H23 -0.202 -3.282 -1.298 0.102 0.059 0.633

**CO[C@@H]1N[C@H]1c1ccccc1**

Energy above the relaxed shape: 2.256 eV

atom x y z Fx Fy Fz
C1 -2.250 -2.483 -0.879 -0.543 -4.135 1.522
O2 -1.253 -2.896 0.160 -0.040 2.749 -2.296
C3 -0.228 -1.940 0.010 -0.898 0.832 4.994
N4 0.590 -1.748 1.211 0.322 -1.971 0.375
C5 -0.236 -0.618 0.865 -2.265 -2.463 0.076
C6 0.357 0.613 0.421 2.070 -2.793 -0.227
C7 -0.328 1.741 0.271 -5.205 2.228 0.555
C8 0.168 2.935 -0.098 3.102 1.466 -1.475
C9 1.632 2.975 -0.445 -6.621 3.981 0.713
C10 2.245 1.875 -0.261 7.062 -6.271 -0.671
C11 1.661 0.597 0.073 -0.086 4.849 -0.259
H12 -1.874 -2.584 -1.884 0.535 0.095 -0.216
H13 -2.711 -1.544 -0.733 -0.133 1.031 0.567
H14 -2.978 -3.334 -0.718 0.300 1.299 -0.557
H15 0.278 -1.840 -0.860 1.356 -0.285 -2.877
H16 0.157 -2.375 1.954 0.653 1.417 -1.136
H17 -1.124 -0.586 1.467 -0.487 0.487 0.040
H18 -1.424 1.659 0.496 0.954 0.332 -0.128
H19 -0.397 3.871 -0.217 0.042 -0.787 0.199
H20 1.970 3.934 -0.732 0.927 0.494 -0.269
H21 3.458 1.784 -0.480 -3.153 0.467 0.581
H22 2.277 -0.141 0.340 2.108 -3.021 0.487

**O=C(O)[C@@H](C[SiH3])[C@@H]1CO1**

Energy above the relaxed shape: 1.613 eV

atom x y z Fx Fy Fz
O1 -2.450 0.779 -1.211 -6.440 -0.705 1.503
C2 -1.322 0.860 -1.326 2.787 2.805 -5.384
O3 -0.807 1.600 -2.416 2.443 -1.343 2.013
C4 -0.312 0.283 -0.565 6.128 -4.030 -0.667
C5 0.062 1.136 0.554 3.392 2.203 1.805
Si6 1.610 0.533 1.728 -3.601 0.309 -0.596
C7 -0.657 -1.100 -0.098 -0.484 -0.991 0.424
C8 0.244 -2.289 0.056 1.040 4.182 -3.242
O9 -0.671 -2.142 -1.047 0.274 -0.694 -0.111
H10 -1.470 2.018 -2.907 -1.905 0.704 -0.729
H11 0.675 0.054 -1.252 -2.358 0.949 1.304
H12 -0.784 1.342 1.152 -0.949 0.152 0.954
H13 0.426 2.157 0.213 -0.493 -1.075 0.094
H14 2.639 0.121 0.892 1.514 -0.482 -1.055
H15 1.944 1.631 2.585 0.330 0.610 0.436
H16 1.106 -0.590 2.522 0.160 -0.177 0.211
H17 -1.544 -1.166 0.505 -0.319 0.271 0.448
H18 1.299 -2.202 -0.221 -0.363 0.098 -0.030
H19 0.059 -2.951 0.773 -1.156 -2.786 2.621